Isomers (calculated, gas phase, 298.15 K, machine-learned potential, ±0.01 eV)

C3H3N3OS:

| isomer | relative enthalpy (eV) |
| --- | --- |
| O/N=C/c1nncs1 | 0.000 |
| O/N=C\c1nncs1 | 0.004 |

C10H19NO:

| isomer | relative enthalpy (eV) |
| --- | --- |
| C=C[C@@H](O/C=C/N(C)C)C(C)C | 0.000 |
| C=C[C@@H](O/C=C\N(C)C)C(C)C | 0.017 |

C11H16:

| isomer | relative enthalpy (eV) |
| --- | --- |
| C=C(C)/C=C/C=C/C1CCC1 | 0.000 |
| C=C(C)/C=C/C=C\C1CCC1 | 0.053 |
| C=C(C)/C=C\C=C\C1CCC1 | 0.181 |
| C=C(C)/C=C\C=C/C1CCC1 | 0.256 |

C9H11NOS:

| isomer | relative enthalpy (eV) |
| --- | --- |
| CC(=O)N/C=C(/C)c1cccs1 | 0.000 |
| CC(=O)N/C=C(\C)c1cccs1 | 0.059 |

C7H9F2NO3:

| isomer | relative enthalpy (eV) |
| --- | --- |
| C=C[C@@H](OC/C=C/[N+](=O)[O-])C(F)F | 0.000 |
| C=C[C@@H](OC/C=C\[N+](=O)[O-])C(F)F | 0.067 |

C14H17BN4O3:

| isomer | relative enthalpy (eV) |
| --- | --- |
| NCN(Cc1ccccc1)c1ccc(B(O)O/C=N\O)nc1 | 0.000 |
| NCN(Cc1ccccc1)c1ccc(B(O)O/C=N/O)nc1 | 0.090 |

C15H18F2O2S:

| isomer | relative enthalpy (eV) |
| --- | --- |
| O=S(=O)(c1ccccc1)[C@@]12CC[C@@H]1CC[C@H](C(F)F)C2 | 0.000 |
| O=S(=O)(c1ccccc1)[C@@]12CC[C@@H]1CC[C@@H](C(F)F)C2 | 0.088 |
| O=S(=O)(c1ccccc1)[C@@]12CC[C@H]1CC[C@H](C(F)F)C2 | 0.597 |
| O=S(=O)(c1ccccc1)[C@@]12CC[C@H]1CC[C@@H](C(F)F)C2 | 0.712 |

C12H15NOS:

| isomer | relative enthalpy (eV) |
| --- | --- |
| C=C[C@@H](N/C=C\S)c1ccc(OC)cc1 | 0.000 |
| C=C[C@@H](N/C=C/S)c1ccc(OC)cc1 | 0.053 |